# Electron affinities of radicals, computed (gas phase, 298.15 K, ±3 kJ/mol)

| radical | anion | electron affinity (kJ/mol) |
| --- | --- | --- |
| CP([CH]C(N)=O)c1snnc1OCC(C)(C)C | CP([CH-]C(N)=O)c1snnc1OCC(C)(C)C | 234.7 |
| CP(CC([NH])=O)c1snnc1OCC(C)(C)C | CP(CC([NH-])=O)c1snnc1OCC(C)(C)C | 317.6 |